# Conformers of CCc1cc2ncc(C(=O)O)nc2cn1 (calculated, gas phase, atoms numbered as in the SMILES, hydrogens last, ±0.1 kcal/mol)

| conformer | shape | energy above the lowest (kcal/mol) |
| --- | --- | --- |
| 1 | C1-C2-C3-C4 111°; C7-C8-C9-O10 0°; C8-C9-O11-H23 0°; hydrogen bond O11-H···N12 2.04 Å | 0.00 |
| 2 | C1-C2-C3-C4 -112°; C7-C8-C9-O10 0°; C8-C9-O11-H23 180° | 2.24 |
| 3 | C1-C2-C3-C4 -113°; C7-C8-C9-O10 180°; C8-C9-O11-H23 -180° | 3.60 |